Distorted molecules, calculated positions (Å), displacements from the relaxed shape (Å), forces (eV/Å, ±0.009) and work on the way back, half of force times distance (eV). Atoms in the order of the SMILES, hydrogens last

NC(=O)NC(=S)NCCl

atom,x (Å),y (Å),z (Å),dx (Å),dy (Å),dz (Å),Fx (eV/Å),Fy (eV/Å),Fz (eV/Å),work (eV)
N1,-2.003,-2.172,-0.314,0.012,0.046,-0.011,-3.635,-2.113,3.200,0.088
C2,-1.068,-1.277,-0.423,-0.023,-0.003,0.057,2.284,1.446,-4.533,0.158
O3,-0.616,-1.034,-1.571,-0.034,-0.025,0.005,-0.097,0.202,1.397,-0.003
N4,-0.603,-0.696,0.686,0.018,-0.007,-0.013,-0.678,-0.418,2.131,0.018
C5,0.340,0.293,0.850,0.008,-0.014,-0.024,-0.407,0.000,2.190,0.028
S6,0.619,0.854,2.399,0.001,-0.016,-0.003,-0.062,-0.132,-0.276,-0.001
N7,0.943,0.700,-0.228,-0.006,-0.011,0.019,1.094,1.158,-2.076,0.029
C8,1.858,1.805,-0.263,0.001,0.005,0.003,-1.292,0.022,0.516,0.000
Cl9,0.984,3.417,-0.539,-0.044,0.043,-0.004,0.587,-0.990,0.157,0.035
H10,-2.463,-2.510,-1.130,-0.014,0.023,0.020,0.201,0.078,-0.498,0.005
H11,-2.601,-2.222,0.550,-0.016,-0.015,0.027,1.145,0.044,-1.421,0.029
H12,-1.022,-1.018,1.561,-0.006,-0.024,-0.012,0.496,0.473,-0.320,0.005
H13,0.609,0.324,-1.109,-0.006,0.020,0.007,-0.146,-0.252,-0.112,0.002
H14,2.550,1.665,-1.056,-0.004,-0.016,0.030,0.348,0.105,-0.684,0.012
H15,2.344,1.846,0.692,-0.018,-0.031,0.003,0.163,0.376,0.329,0.007

Sum of the work: 0.412 eV. Energy above the relaxed shape: 0.410 eV

CC(C)(C)/C(O)=C/C(=O)CN

atom,x (Å),y (Å),z (Å),dx (Å),dy (Å),dz (Å),Fx (eV/Å),Fy (eV/Å),Fz (eV/Å),work (eV)
C1,-1.684,-0.331,2.127,-0.073,-0.034,-0.138,0.341,2.391,10.205,0.757
C2,-1.296,-0.789,0.871,-0.001,0.016,0.017,2.623,-1.779,-2.684,0.038
C3,-2.529,-1.049,0.141,0.073,-0.017,0.053,-4.416,0.073,-2.229,0.221
C4,-0.485,-2.211,0.901,0.041,-0.093,-0.047,-1.355,2.584,4.769,0.260
C5,-0.503,0.405,0.153,0.001,0.143,0.017,4.011,-12.748,1.168,0.900
O6,-1.257,1.345,0.081,-0.104,-0.072,0.040,0.443,8.103,-3.046,0.376
C7,0.731,-0.097,-0.426,-0.017,-0.204,-0.047,-7.442,15.684,-3.240,1.460
C8,1.437,1.248,-1.114,0.023,0.047,-0.069,0.954,-6.635,2.636,0.236
O9,0.963,2.333,-1.215,0.069,0.017,-0.031,-2.116,1.969,-0.032,0.056
C10,2.861,0.952,-1.507,0.053,0.008,0.082,-1.344,0.131,-4.839,0.233
N11,3.353,2.059,-2.299,-0.099,-0.002,-0.056,9.144,-4.562,12.922,0.810
H12,-2.263,0.674,2.315,-0.091,0.039,0.090,1.114,-1.718,-1.312,0.143
H13,-0.694,-0.156,2.872,0.001,-0.032,0.042,-2.071,-0.192,-1.946,0.039
H14,-2.260,-0.997,2.929,-0.053,0.044,0.134,0.828,0.532,-2.339,0.167
H15,-3.222,-1.843,0.636,-0.020,-0.064,0.029,1.404,1.259,-0.618,0.063
H16,-2.359,-1.399,-0.913,0.043,-0.004,0.009,-0.157,0.356,0.816,0.000
H17,-3.212,-0.073,0.087,-0.036,0.039,0.072,1.437,-2.005,-0.001,0.065
H18,-0.348,-2.558,-0.065,-0.053,-0.040,-0.026,0.427,-0.840,-1.612,-0.026
H19,0.458,-2.051,1.539,0.055,-0.052,0.034,-1.158,-0.466,-1.284,0.042
H20,-1.194,-2.845,1.553,-0.056,0.006,0.082,1.231,0.525,-1.305,0.086
H21,-0.573,1.988,-0.449,-0.028,-0.048,-0.009,-2.023,-0.098,0.824,-0.027
H22,1.260,-0.806,-0.220,0.002,0.031,0.073,5.332,-8.028,2.482,0.029
H23,2.831,0.127,-2.301,0.088,0.025,-0.019,-0.161,0.304,1.649,0.019
H24,3.524,0.697,-0.725,0.095,0.099,0.035,0.442,-0.228,0.828,-0.024
H25,3.505,2.781,-1.615,-0.001,-0.060,-0.014,0.254,0.611,-0.455,0.015
H26,2.952,2.374,-2.953,0.085,-0.012,0.050,-7.744,4.776,-11.357,0.642

Sum of the work: 6.580 eV. Energy above the relaxed shape: 6.511 eV

C[S@](=O)/C=N\OC(=O)CC1CC1

atom,x (Å),y (Å),z (Å),dx (Å),dy (Å),dz (Å),Fx (eV/Å),Fy (eV/Å),Fz (eV/Å),work (eV)
C1,3.202,0.481,2.604,0.033,-0.067,0.010,-1.940,1.782,0.785,0.088
S2,2.213,2.061,2.406,0.006,0.001,-0.004,-0.064,0.820,2.614,0.005
O3,2.236,2.863,3.741,-0.023,0.083,0.041,0.222,-1.573,-2.445,0.118
C4,0.632,1.255,2.480,0.032,0.015,0.068,-2.008,-2.344,-4.479,0.202
N5,0.040,0.583,1.410,-0.024,-0.002,-0.054,1.476,2.299,4.390,0.139
O6,0.920,0.475,0.391,-0.056,0.001,-0.006,0.719,0.579,-0.153,0.019
C7,0.442,-0.185,-0.819,-0.027,-0.003,-0.104,-12.508,1.233,13.952,0.558
O8,1.194,-0.339,-1.540,-0.035,0.007,0.079,12.016,-2.462,-13.107,0.737
C9,-1.026,-0.725,-0.635,-0.057,-0.100,0.030,1.299,5.793,-2.527,0.365
C10,-1.389,-1.226,-1.975,0.007,0.007,-0.007,-1.146,-0.730,-0.094,0.006
C11,-2.867,-1.245,-2.269,-0.007,0.008,0.033,0.791,-2.458,-2.911,0.061
C12,-1.999,-0.335,-3.073,-0.075,0.006,-0.023,1.119,1.393,2.266,0.064
H13,2.836,0.045,3.508,-0.027,-0.001,0.001,-0.124,-0.376,0.526,-0.002
H14,2.932,-0.081,1.752,-0.088,-0.008,0.037,0.400,-0.670,-0.974,0.033
H15,4.163,0.876,2.746,-0.044,0.009,0.078,1.528,-0.058,-0.297,0.045
H16,0.010,1.413,3.335,-0.003,0.003,0.027,-0.135,0.102,0.410,-0.006
H17,-1.564,0.289,-0.364,0.028,0.057,0.046,0.458,-2.213,-0.419,0.066
H18,-1.049,-1.348,0.173,0.029,-0.026,0.005,-0.236,-1.764,1.950,-0.024
H19,-0.771,-2.086,-2.276,0.039,-0.005,0.018,-0.576,0.478,-0.161,0.014
H20,-3.175,-2.155,-2.879,0.075,-0.040,-0.059,-0.169,1.350,1.246,0.070
H21,-3.524,-0.798,-1.589,0.014,0.004,0.004,-0.889,0.242,0.842,0.004
H22,-1.995,0.761,-2.860,-0.016,0.044,-0.022,-0.160,-1.068,-0.174,0.020
H23,-1.647,-0.583,-4.028,0.033,0.004,0.043,-0.070,-0.356,-1.237,0.028

Sum of the work: 2.610 eV. Energy above the relaxed shape: 2.544 eV

O=C[C@H](/C=C\C(=O)O)C(F)F

atom,x (Å),y (Å),z (Å),dx (Å),dy (Å),dz (Å),Fx (eV/Å),Fy (eV/Å),Fz (eV/Å),work (eV)
O1,-2.891,-0.135,0.377,-0.003,0.114,-0.143,4.329,1.485,2.205,0.080
C2,-1.667,0.053,0.158,0.154,0.220,0.187,-7.425,-3.486,-9.711,1.863
C3,-0.356,0.220,0.633,0.158,0.141,-0.089,-0.745,-2.428,4.901,0.448
C4,0.715,-0.858,0.092,0.117,-0.101,-0.069,-6.352,-0.391,9.402,0.676
C5,1.178,-0.482,-0.972,-0.112,0.023,-0.016,8.572,-1.817,-7.421,0.442
C6,1.126,0.747,-1.795,0.040,0.052,-0.006,-2.461,-0.632,-0.048,0.066
O7,0.197,1.542,-1.674,0.000,0.037,-0.005,2.043,-0.242,-0.400,0.003
O8,2.022,0.719,-2.809,-0.015,-0.079,-0.074,-0.458,-0.143,1.509,0.047
C9,-0.818,-0.251,2.123,-0.113,-0.090,-0.078,2.040,1.565,5.443,0.398
F10,0.219,0.293,2.959,-0.187,0.050,0.087,0.095,-0.897,-0.670,0.060
F11,-0.803,-1.662,2.442,0.049,-0.173,-0.005,-0.119,2.799,-1.634,0.241
H12,-1.686,-0.335,-1.328,0.032,-0.091,-0.206,1.022,1.169,2.927,0.338
H13,-0.151,1.301,0.574,0.142,0.163,0.004,0.523,-0.626,0.421,0.013
H14,0.813,-1.792,0.833,-0.019,-0.132,0.124,0.118,2.210,-2.344,0.292
H15,2.079,-1.266,-1.216,0.010,-0.085,0.058,-1.995,2.088,-0.509,0.113
H16,1.853,1.543,-3.242,0.013,-0.058,-0.009,0.041,0.927,-0.924,0.022
H17,-1.652,0.258,2.839,-0.084,-0.099,0.231,0.773,-1.582,-3.146,0.318

Sum of the work: 5.421 eV. Energy above the relaxed shape: 6.162 eV